**Conformers, calculated (gas phase, atoms numbered as in the SMILES, hydrogens last, ±0.004 eV)**

C1CCC(/N=N/c2nnn[nH]2)CC1:

conformer	shape	ΔE (eV)
1	C3-C4-N5-N6 -118°; N5-N6-C7-N8 -180°; N5 on C4 equatorial	0.000
2	C3-C4-N5-N6 -61°; N5-N6-C7-N8 179°; N5 on C4 equatorial	0.072
3	C3-C4-N5-N6 -116°; N5-N6-C7-N8 10°; N5 on C4 equatorial	0.114
4	C3-C4-N5-N6 -63°; N5-N6-C7-N8 0°; N5 on C4 equatorial	0.207
5	C3-C4-N5-N6 -108°; N5-N6-C7-N8 -180°	0.256

CCO[C@H](C)Oc1cnc(N(C)C)c(C(F)F)c1:

conformer	shape	ΔE (eV)
1	C1-C2-O3-C4 170°; C2-O3-C4-C5 59°; O3-C4-O6-C7 -67°; C4-O6-C7-C8 -175°; N9-C10-N11-C12 110°	0.000
2	C1-C2-O3-C4 166°; C2-O3-C4-C5 57°; O3-C4-O6-C7 -68°; C4-O6-C7-C8 7°; N9-C10-N11-C12 -110°	0.011
3	C1-C2-O3-C4 174°; C2-O3-C4-C5 -174°; O3-C4-O6-C7 68°; C4-O6-C7-C8 -33°; N9-C10-N11-C12 -110°	0.034
4	C1-C2-O3-C4 178°; C2-O3-C4-C5 -172°; O3-C4-O6-C7 -152°; C4-O6-C7-C8 165°; N9-C10-N11-C12 -21°	0.053
5	C1-C2-O3-C4 73°; C2-O3-C4-C5 48°; O3-C4-O6-C7 -68°; C4-O6-C7-C8 -167°; N9-C10-N11-C12 -108°	0.076

N[C@H]1CCC[C@H](C(=O)NC2CCCC2)[C@@H](/C=N/c2cc[nH]n2)C1:

conformer	shape	ΔE (eV)
1	H24-N1-C2-C3 -61°; C5-C6-C7-O8 -49°; C6-C7-N9-C10 169°; C7-N9-C10-C11 -75°; C6-C15-C16-N17 10°; hydrogen bond N9-H···N17 2.26 Å	0.000
2	H24-N1-C2-C3 171°; C5-C6-C7-O8 -55°; C6-C7-N9-C10 175°; C7-N9-C10-C11 68°; C6-C15-C16-N17 8°	0.031
3	H24-N1-C2-C3 -174°; C5-C6-C7-O8 -76°; C6-C7-N9-C10 -178°; C7-N9-C10-C11 -168°; C6-C15-C16-N17 125°	0.066
4	H24-N1-C2-C3 -66°; C5-C6-C7-O8 -56°; C6-C7-N9-C10 172°; C7-N9-C10-C11 83°; C6-C15-C16-N17 106°	0.120
5	H24-N1-C2-C3 -63°; C5-C6-C7-O8 91°; C6-C7-N9-C10 -174°; C7-N9-C10-C11 -174°; C6-C15-C16-N17 -123°	0.146